Geometry, calculated (isolated molecules, Å, at the energy minimum)

31
C13H16O2
C -2.0977 -0.4538 0.0894
C 1.4045 -0.9039 -0.2534
C -0.6741 1.3130 0.8576
H 0.7518 1.2683 -3.4696
H 2.5322 0.6512 0.6859
C 0.2432 -1.0526 0.7832
H -0.1914 -2.0419 0.6469
H -1.5242 3.2795 0.8479
H 3.5499 -0.6336 0.0248
H 1.5957 -1.8750 -0.7070
C -0.1239 0.6980 -3.1716
H -4.0710 0.1217 -0.5214
C 0.9491 -0.9758 2.1571
C -2.9213 1.8100 0.1393
C -1.6913 2.2328 0.6352
O -0.1611 -1.5390 -2.2831
C 2.4405 -1.1581 1.8614
H -0.7960 1.3690 -2.6359
C -3.1213 0.4627 -0.1337
C 0.2577 -0.4100 -2.2397
H 0.7866 0.0063 2.6017
H 0.5563 -1.7136 2.8540
O 1.1204 0.0274 -1.3020
C -0.8631 -0.0455 0.5916
H 0.2790 1.6619 1.2329
H -2.2501 -1.4993 -0.1437
H -3.7144 2.5244 -0.0302
H 3.0798 -0.7681 2.6510
C 2.6104 -0.4277 0.5340
H 2.6767 -2.2166 1.7341
H -0.6327 0.2881 -4.0367

Structure: CC(=O)O[C@H]1CCC[C@H]1c1ccccc1

19
C8H9NO
N 1.7258 1.1995 3.1407
H 0.1799 2.6701 0.8817
C -0.6282 -0.4256 -1.0550
H -2.3994 -0.4328 0.2606
C -1.4243 0.0205 0.1311
H -1.3773 -2.4512 -1.0359
H 0.1273 -2.2404 -1.9378
H 2.1185 1.6050 -0.3721
C 1.1430 1.1522 -0.2544
H 1.3168 0.0254 -1.9990
H -1.6204 1.1664 1.8779
H -1.2005 -0.2200 -1.9676
C 0.3381 1.5878 0.9419
C 0.6911 0.2766 -1.1500
C -0.4131 -1.9449 -1.0323
H 1.0578 -1.8728 0.2347
C -1.0006 0.9032 1.0313
C 1.1111 1.3697 2.1762
O 0.2542 -2.3886 0.1279

Structure: N#C[C@@H]1C=C[C@H](CO)C=C1

19
C8H9NO
H -1.7380 0.9408 -1.4389
C 1.4587 -0.1184 0.5542
C 0.3748 0.2645 1.2267
N 3.5702 1.1020 -1.8805
C -2.0086 -0.4025 1.0561
H 0.2211 0.3029 -2.6807
C -0.8497 0.6256 -0.9050
H -2.9673 -0.1528 0.6045
C 0.2262 0.2674 -1.5999
C 1.4953 -0.2166 -0.9491
H -1.2670 1.5774 0.9467
C 2.6565 0.5230 -1.4723
H 0.4214 0.3187 2.3086
H -2.1149 -0.3278 2.1431
H 2.3752 -0.3560 1.0779
H -0.8495 -1.9520 0.9883
O -1.7259 -1.7289 0.6642
C -0.9387 0.5949 0.5884
H 1.6601 -1.2622 -1.2324

Structure: N#C[C@@H]1C=C[C@@H](CO)C=C1

30
C15H14O
C -1.0073 -1.3779 0.8082
H -0.5195 -1.7840 -1.8917
C 3.3469 1.9093 -1.9651
C -0.5509 -0.1701 0.2881
C 2.1758 -0.0596 -3.0099
C -1.8822 0.9843 1.9551
C 0.3851 -0.1353 -0.8545
H 1.5181 1.5214 -0.0958
H 1.0750 -1.7288 -3.7711
H -2.8406 -1.9941 4.4262
O -3.1871 -0.1627 3.5140
H 2.8669 -0.0496 -3.8406
H -4.2100 -1.9538 3.2883
H -0.6534 -2.3077 0.3840
C 1.1698 -1.0124 -2.9670
H -2.2084 -2.3824 2.2655
C -1.8889 -1.4243 1.8864
C 1.4053 0.8177 -0.9113
H -2.2418 1.8962 2.4092
C 2.3024 0.8765 -1.9781
C -3.6607 -1.3859 4.0409
C -2.3296 -0.2369 2.4624
C -1.0063 1.0123 0.8859
C 0.2760 -1.0517 -1.9013
H -4.3282 -1.1219 4.8539
H 4.1584 1.6841 -3.9113
C 4.1847 2.2036 -2.9638
H 3.4166 2.4807 -1.0461
H 4.9198 2.9862 -2.8523
H -0.6858 1.9670 0.4918

Structure: C=Cc1cccc(-c2ccc(OC)cc2)c1

31
C12H16N2O
C -0.3581 1.3585 0.2554
H 1.9442 -0.3203 0.2623
H 0.6524 -0.6652 2.1223
C 0.2249 0.4757 -0.8166
H 0.5662 -2.1976 0.2323
C -0.4655 -1.9076 0.0225
N -0.5807 2.6222 -0.1361
H -1.5224 -0.6495 -1.3559
O 1.5800 -1.6861 -2.0982
C -1.0671 3.4711 0.7653
C -0.4810 -0.8635 -1.0931
C -0.6259 0.9602 1.5708
H -0.9522 -2.8028 -0.3728
H 2.2333 1.2217 -0.5414
C -0.4145 -0.4276 2.1026
C 0.2017 -1.4530 -2.3274
H 2.1882 0.1746 -2.7375
H -1.2353 4.4853 0.4286
C -1.1496 -1.5178 1.3241
C -1.1401 1.9448 2.4081
C 2.2731 -0.4750 -1.8565
C 1.7316 0.2570 -0.6382
H 0.1083 1.0697 -1.7272
H 3.3192 -0.7439 -1.7266
H 0.0807 -0.7755 -3.1825
H -2.1776 -1.1981 1.1336
N -1.3686 3.2033 2.0327
H -0.2289 -2.4192 -2.5856
H -0.7488 -0.4364 3.1411
H -1.2092 -2.4057 1.9562
H -1.3783 1.7006 3.4376

Structure: c1ncc2c(n1)[C@H]1CCOC[C@H]1CCC2

33
C12H17Cl2NS
H -1.2786 -0.4649 0.6372
H 2.0783 -2.4830 1.3445
H 1.4783 1.2336 2.3580
S 0.7443 -1.0346 2.7373
C -2.8675 0.7419 -1.1888
C -1.0411 -2.2145 -1.1028
C -1.5256 1.2335 -0.6552
Cl 1.8364 0.1657 -2.3802
C -1.7590 2.3075 0.4010
H -0.2846 1.1078 2.3754
H 3.3422 0.5841 -0.1305
H -0.9586 1.6811 -1.4797
H -2.3585 3.1160 -0.0159
C 1.6167 -0.6898 0.2016
N -1.6518 -3.1876 -0.9679
H -3.4403 1.5710 -1.6023
H -2.3041 1.8968 1.2532
H -0.8281 2.7390 0.7659
C 1.2114 -1.0635 -1.2293
H -3.4534 0.2961 -0.3831
H 3.7156 -1.1397 0.0013
H 0.4032 -2.4295 0.8093
Cl 1.8236 -2.6416 -1.7413
C -0.6925 0.0654 -0.1196
C 0.6562 0.4694 0.5109
C 3.0832 -0.3385 0.3836
H 1.0214 1.3842 0.0383
H -0.6239 -0.5470 -2.2319
C 0.6300 0.6376 2.0238
C 1.2306 -1.8239 1.1715
H -2.7594 -0.0082 -1.9717
C -0.3377 -0.9439 -1.2592
H 3.2934 -0.2203 1.4466

Structure: CC(C)[C@H]1[C@H](C#N)C(Cl)(Cl)[C@]2(C)CSC[C@H]12